## Calculated enthalpies of isomers (isolated molecules, 298.15 K, from a machine-learned potential, ±0.4 kcal/mol)

### C8H15F2N3OS

isomer: relative enthalpy (kcal/mol)
C[C@]1(NO)CS[C@@H]2[C@H](C1)NN[C@@H]2C(F)F: 0.0
C[C@]1(NO)CS[C@H]2[C@H](C1)NN[C@@H]2C(F)F: 0.5
C[C@]1(NO)CS[C@H]2[C@@H](C1)NN[C@H]2C(F)F: 1.8
C[C@]1(NO)CS[C@H]2[C@@H](C1)NN[C@@H]2C(F)F: 2.4

### C6H15N3O2

CN(C)COC(=O)NCCN: 0.0
CN(C)CNC(=O)OCCN: 1.2
COCNC(=O)NCN(C)C: 6.2
COCNC(=O)[C@H](N)N(C)C: 11.5
CO[C@H](N)C(=O)NCN(C)C: 11.7